Reaction thermochemistry (computed, isolated molecules, 298.15 K, ±3 kJ/mol):

{"reaction": "Cl[SiH2]OCCc1ccccc1 + O[N+](=O)[O-] (nitric acid) → O=[N+]([O-])c1ccc(CCO[SiH2]Cl)cc1 + O (water)", "reaction_enthalpy_kj_per_mol": -127}
{"reaction": "Cl[SiH2]OCCc1ccccc1 + ClCl (chlorine) → Cl[SiH2]OCCc1ccccc1Cl + Cl (hydrogen chloride)", "reaction_enthalpy_kj_per_mol": -126}
{"reaction": "Cl[SiH2]OCCc1ccccc1 + ClCl (chlorine) → Cl[SiH2]OC(Cl)Cc1ccccc1 + Cl (hydrogen chloride)", "reaction_enthalpy_kj_per_mol": -134}
{"reaction": "Cl[SiH2]OCCc1ccccc1 + C (methane) → CCc1ccccc1 (ethylbenzene) + CO[SiH2]Cl", "reaction_enthalpy_kj_per_mol": 28}
{"reaction": "Cl[SiH2]OCCc1ccccc1 + ClCl (chlorine) → Cl[SiH2]OCC(Cl)c1ccccc1 + Cl (hydrogen chloride)", "reaction_enthalpy_kj_per_mol": -121}
{"reaction": "Cl[SiH2]OCCc1ccccc1 + C (methane) → CCO[SiH2]Cl + Cc1ccccc1 (toluene)", "reaction_enthalpy_kj_per_mol": 14}
{"reaction": "Cl[SiH2]OCCc1ccccc1 + O[N+](=O)[O-] (nitric acid) → O=[N+]([O-])c1ccccc1CCO[SiH2]Cl + O (water)", "reaction_enthalpy_kj_per_mol": -121}
{"reaction": "Cl[SiH2]OCCc1ccccc1 + ClCl (chlorine) → Cl[SiH2]OCCc1cccc(Cl)c1 + Cl (hydrogen chloride)", "reaction_enthalpy_kj_per_mol": -123}
{"reaction": "CC(=O)NC1CCCCC1C#N + ClCl (chlorine) → CC(=O)NC1(Cl)CCCCC1C#N + Cl (hydrogen chloride)", "reaction_enthalpy_kj_per_mol": -126}
{"reaction": "CC(=O)NC1CCCCC1C#N + ClCl (chlorine) → N#CC1CCCCC1NC(=O)CCl + Cl (hydrogen chloride)", "reaction_enthalpy_kj_per_mol": -119}
{"reaction": "CC(=O)NC1CCCCC1C#N + O (water) → CC(=O)NC1CCCCC1C(N)=O", "reaction_enthalpy_kj_per_mol": -83}
{"reaction": "CC(=O)NC1CCCCC1C#N + C (methane) → CC (ethane) + N#CC1CCCCC1NC=O", "reaction_enthalpy_kj_per_mol": 31}
{"reaction": "CC(=O)NC1CCCCC1C#N + O (water) → CC(=O)O (acetic acid) + N#CC1CCCCC1N", "reaction_enthalpy_kj_per_mol": 17}
{"reaction": "OB(O)c1ccoc1 + O[N+](=O)[O-] (nitric acid) → O=[N+]([O-])c1cc(B(O)O)co1 + O (water)", "reaction_enthalpy_kj_per_mol": -99}
{"reaction": "OB(O)c1ccoc1 + ClCl (chlorine) → OB(O)c1ccoc1Cl + Cl (hydrogen chloride)", "reaction_enthalpy_kj_per_mol": -102}
{"reaction": "OB(O)c1ccoc1 + ClCl (chlorine) → OB(O)c1cocc1Cl + Cl (hydrogen chloride)", "reaction_enthalpy_kj_per_mol": -119}
{"reaction": "OB(O)c1ccoc1 + O[N+](=O)[O-] (nitric acid) → O=[N+]([O-])c1occc1B(O)O + O (water)", "reaction_enthalpy_kj_per_mol": -121}
{"reaction": "CC(C)(C)N1CCC(C=O)C1 + C (methane) → CC (ethane) + CC(C)N1CCC(C=O)C1", "reaction_enthalpy_kj_per_mol": 16}
{"reaction": "CC(C)(C)N1CCC(C=O)C1 + ClCl (chlorine) → CC(C)(C)N1CC(C=O)CC1Cl + Cl (hydrogen chloride)", "reaction_enthalpy_kj_per_mol": -152}
{"reaction": "CC(C)(C)N1CCC(C=O)C1 + C#N (hydrogen cyanide) → CC(C)(C)N1CCC(C(O)C#N)C1", "reaction_enthalpy_kj_per_mol": -74}
{"reaction": "CC(C)(C)N1CCC(C=O)C1 + [H][H] (hydrogen) → CC(C)(C)N1CCC(CO)C1", "reaction_enthalpy_kj_per_mol": -81}
{"reaction": "CC(C)(C)N1CCC(C=O)C1 + ClCl (chlorine) → CC(C)(C)N1CCC(Cl)(C=O)C1 + Cl (hydrogen chloride)", "reaction_enthalpy_kj_per_mol": -127}
{"reaction": "CC(C)(C)N1CCC(C=O)C1 + CN (methylamine) → CN=CC1CCN(C(C)(C)C)C1 + O (water)", "reaction_enthalpy_kj_per_mol": -19}
{"reaction": "CC(C)(C)N1CCC(C=O)C1 + O (water) → CC(C)(C)N1CCC(C(O)O)C1", "reaction_enthalpy_kj_per_mol": -45}
{"reaction": "CC(C)(C)N1CCC(C=O)C1 + CO (methanol) → COC(O)C1CCN(C(C)(C)C)C1", "reaction_enthalpy_kj_per_mol": -65}
{"reaction": "CC(C)C1CCN(F)CC1 + ClCl (chlorine) → CC(C)(Cl)C1CCN(F)CC1 + Cl (hydrogen chloride)", "reaction_enthalpy_kj_per_mol": -139}
{"reaction": "CC(C)C1CCN(F)CC1 + C (methane) → CC (ethane) + CCC1CCN(F)CC1", "reaction_enthalpy_kj_per_mol": 12}
{"reaction": "NCC=C(C1CC1)C1CO1 + O (water) → NCC(O)C(C1CC1)C1CO1", "reaction_enthalpy_kj_per_mol": -54}
{"reaction": "NCC=C(C1CC1)C1CO1 + Br (hydrogen bromide) → NCC(Br)C(C1CC1)C1CO1", "reaction_enthalpy_kj_per_mol": -77}
{"reaction": "NCC=C(C1CC1)C1CO1 + O (water) → NCCC(O)(C1CC1)C1CO1", "reaction_enthalpy_kj_per_mol": -59}
{"reaction": "NCC=C(C1CC1)C1CO1 + ClCl (chlorine) → NCC=C(C1CO1)C1CC1Cl + Cl (hydrogen chloride)", "reaction_enthalpy_kj_per_mol": -118}
{"reaction": "NCC=C(C1CC1)C1CO1 + BrBr (bromine) → NCC(Br)C(Br)(C1CC1)C1CO1", "reaction_enthalpy_kj_per_mol": -123}
{"reaction": "NCC=C(C1CC1)C1CO1 + C (methane) → CC1CC1 (methylcyclopropane) + NCC=CC1CO1", "reaction_enthalpy_kj_per_mol": 18}
{"reaction": "NCC=C(C1CC1)C1CO1 + Cl (hydrogen chloride) → NCCC(Cl)(C1CC1)C1CO1", "reaction_enthalpy_kj_per_mol": -60}
{"reaction": "NCC=C(C1CC1)C1CO1 + [H][H] (hydrogen) → NCCC(C1CC1)C1CO1", "reaction_enthalpy_kj_per_mol": -120}